## Computed geometry (gas phase, Å, at the energy minimum)

27
C10H10N2O4S
C 1.5834 -1.4148 2.3034
C -0.5541 0.5354 -0.9959
S -3.3085 1.7466 -0.9749
O 4.7855 -2.8510 2.8306
H -5.0670 1.9263 -2.5075
O -2.7338 2.6148 0.0073
H -1.1223 0.5302 -0.0776
C 0.6800 0.0063 -1.0719
H -0.1472 -0.4679 1.5045
H -5.4245 2.6643 -0.9174
N 3.6459 -2.4973 3.0939
H -4.3642 3.5184 -2.0791
N -2.3030 1.6796 -2.3085
C 2.7134 -1.0835 -0.2197
C -1.1481 1.1333 -2.1770
C 0.8573 -0.8054 1.2953
H 4.4613 -2.0447 0.6119
H 1.1987 0.0497 -2.0247
H -0.5358 1.1182 -3.0769
C 1.4118 -0.6311 0.0200
H 1.1720 -1.5592 3.2896
C 2.8733 -1.8482 2.0270
C 3.4561 -1.6932 0.7809
H 3.1480 -0.9536 -1.2014
O 3.1002 -2.6432 4.1769
O -3.6926 0.4190 -0.6021
C -4.6858 2.5512 -1.7065
SMILES: CS(=O)(=O)/N=C\C=C\c1ccc([N+](=O)[O-])cc1

30
C13H9N5OS2
C -2.6302 1.4062 0.4842
N -0.6920 -2.5283 0.1764
C 2.1030 -0.3212 0.1019
N 3.4339 -2.0478 0.0954
H 1.4789 3.3718 -3.2621
S -3.1745 -2.3915 -0.2023
N 3.2068 -0.8872 0.6537
C 0.9246 2.9419 -2.4650
C -1.8279 -2.9128 0.6986
N 2.4856 -2.2241 -0.8150
C 0.1558 1.1840 0.5504
H 2.1047 1.7933 -0.0437
C 1.6162 -1.1829 -0.8573
C 0.2923 2.4592 -1.5564
H -1.8993 -3.4998 1.6011
S 0.2803 -1.1303 -1.9689
C -2.0073 0.7207 1.5235
C 1.6562 1.0287 0.5974
H -0.1261 0.0935 2.3598
H 2.4475 -3.0758 -1.3494
H -2.5991 0.2776 2.3124
N -2.2326 -1.6236 -1.3114
C -0.9851 -1.8052 -0.9455
H 2.8999 0.6819 2.0313
H -3.7072 1.4912 0.4558
C -1.8668 1.9803 -0.5194
C -0.4708 1.8759 -0.4948
O 2.0936 1.2015 1.9314
H -2.3369 2.5108 -1.3345
C -0.6231 0.6122 1.5525
SMILES: C#Cc1ccccc1[C@@H](O)c1nn[nH]c1Sc1ncsn1